Conformers, calculated (gas phase, atoms numbered as in the SMILES, hydrogens last, machine-learned potential, ±0.004 eV)

C=C[C@H](S/C=C\c1ccccc1)S(C)(=O)=O:

conformer,shape,energy above the lowest (eV)
1,C1-C2-C3-S4 0°; C2-C3-S4-C5 165°; C3-S4-C5-C6 163°; C5-C6-C7-C8 -148°; C2-C3-S13-C14 69°,0.000
2,C1-C2-C3-S4 -127°; C2-C3-S4-C5 -66°; C3-S4-C5-C6 -165°; C5-C6-C7-C8 -30°; C2-C3-S13-C14 169°,0.032
3,C1-C2-C3-S4 -141°; C2-C3-S4-C5 166°; C3-S4-C5-C6 168°; C5-C6-C7-C8 29°; C2-C3-S13-C14 61°,0.044
4,C1-C2-C3-S4 -116°; C2-C3-S4-C5 -51°; C3-S4-C5-C6 -113°; C5-C6-C7-C8 128°; C2-C3-S13-C14 175°,0.071
5,C1-C2-C3-S4 -123°; C2-C3-S4-C5 159°; C3-S4-C5-C6 -52°; C5-C6-C7-C8 -46°; C2-C3-S13-C14 -69°,0.076

C=C[C@H](S/C=C/c1ccco1)C(F)F:

conformer,shape,energy above the lowest (eV)
1,C1-C2-C3-S4 -117°; C2-C3-S4-C5 -52°; C3-S4-C5-C6 136°; C5-C6-C7-C8 179°; C2-C3-C12-F13 55°,0.000
2,C1-C2-C3-S4 -116°; C2-C3-S4-C5 72°; C3-S4-C5-C6 -179°; C5-C6-C7-C8 -179°; C2-C3-C12-F13 58°,0.018
3,C1-C2-C3-S4 -120°; C2-C3-S4-C5 161°; C3-S4-C5-C6 -138°; C5-C6-C7-C8 -178°; C2-C3-C12-F13 -60°,0.024
4,C1-C2-C3-S4 114°; C2-C3-S4-C5 -49°; C3-S4-C5-C6 139°; C5-C6-C7-C8 178°; C2-C3-C12-F13 72°,0.040
5,C1-C2-C3-S4 -119°; C2-C3-S4-C5 161°; C3-S4-C5-C6 -175°; C5-C6-C7-C8 180°; C2-C3-C12-F13 -60°,0.042

C=C[C@H](S/C=C\c1ccco1)C(F)F:

conformer,shape,energy above the lowest (eV)
1,C1-C2-C3-S4 -115°; C2-C3-S4-C5 72°; C3-S4-C5-C6 170°; C5-C6-C7-C8 3°; C2-C3-C12-F13 57°,0.000
2,C1-C2-C3-S4 -117°; C2-C3-S4-C5 69°; C3-S4-C5-C6 174°; C5-C6-C7-C8 -179°; C2-C3-C12-F13 -62°,0.014
3,C1-C2-C3-S4 -8°; C2-C3-S4-C5 154°; C3-S4-C5-C6 -171°; C5-C6-C7-C8 -7°; C2-C3-C12-F13 -56°,0.022
4,C1-C2-C3-S4 -118°; C2-C3-S4-C5 68°; C3-S4-C5-C6 172°; C5-C6-C7-C8 4°; C2-C3-C12-F13 64°,0.026
5,C1-C2-C3-S4 -118°; C2-C3-S4-C5 165°; C3-S4-C5-C6 164°; C5-C6-C7-C8 5°; C2-C3-C12-F13 50°,0.033

C=C[C@H](S/C=C/c1ccco1)C(N)=O:

conformer,shape,energy above the lowest (eV)
1,C1-C2-C3-S4 -10°; C2-C3-S4-C5 -69°; C3-S4-C5-C6 -173°; C5-C6-C7-C8 179°; C2-C3-C12-N13 168°,0.000
2,C1-C2-C3-S4 -108°; C2-C3-S4-C5 -69°; C3-S4-C5-C6 143°; C5-C6-C7-C8 178°; C2-C3-C12-N13 178°,0.004
3,C1-C2-C3-S4 -104°; C2-C3-S4-C5 71°; C3-S4-C5-C6 -139°; C5-C6-C7-C8 -179°; C2-C3-C12-N13 176°,0.015
4,C1-C2-C3-S4 -14°; C2-C3-S4-C5 -70°; C3-S4-C5-C6 -151°; C5-C6-C7-C8 6°; C2-C3-C12-N13 176°,0.044

C=C[C@H](S/C=C/c1ccco1)C1CCC1:

conformer,shape,energy above the lowest (eV)
1,C1-C2-C3-S4 -117°; C2-C3-S4-C5 65°; C3-S4-C5-C6 -173°; C5-C6-C7-C8 179°; C2-C3-C12-C13 -171°,0.000
2,C1-C2-C3-S4 -116°; C2-C3-S4-C5 65°; C3-S4-C5-C6 149°; C5-C6-C7-C8 -7°; C2-C3-C12-C13 -170°,0.038
3,C1-C2-C3-S4 -117°; C2-C3-S4-C5 -70°; C3-S4-C5-C6 -145°; C5-C6-C7-C8 -179°; C2-C3-C12-C13 -67°,0.047
4,C1-C2-C3-S4 -115°; C2-C3-S4-C5 68°; C3-S4-C5-C6 180°; C5-C6-C7-C8 -179°; C2-C3-C12-C13 178°,0.059

C=C[C@H](S/C=C/c1ccco1)S(C)(=O)=O:

conformer,shape,energy above the lowest (eV)
1,C1-C2-C3-S4 -1°; C2-C3-S4-C5 158°; C3-S4-C5-C6 -138°; C5-C6-C7-C8 -178°; C2-C3-S12-C13 66°,0.000
2,C1-C2-C3-S4 -125°; C2-C3-S4-C5 -50°; C3-S4-C5-C6 135°; C5-C6-C7-C8 178°; C2-C3-S12-C13 -180°,0.024
3,C1-C2-C3-S4 -146°; C2-C3-S4-C5 161°; C3-S4-C5-C6 -136°; C5-C6-C7-C8 -178°; C2-C3-S12-C13 58°,0.044
4,C1-C2-C3-S4 -123°; C2-C3-S4-C5 157°; C3-S4-C5-C6 -135°; C5-C6-C7-C8 -180°; C2-C3-S12-C13 -67°,0.058